# Bond dissociation enthalpy by substituent, computed (gas phase, 298.15 K, ±0.02 eV)

{"substituent": "dimethylamino", "molecule": "COC(=O)CNC(=O)OCN(C)C", "product": "[CH2]C(=O)OC + CN(C)COC([NH])=O", "bond_dissociation_enthalpy_ev": 3.938}
{"substituent": "trifluoromethyl", "molecule": "COC(=O)CNC(=O)OCC(F)(F)F", "product": "[CH2]C(=O)OC + [NH]C(=O)OCC(F)(F)F", "bond_dissociation_enthalpy_ev": 4.061}
{"substituent": "mercapto", "molecule": "COC(=O)CNC(=O)OCS", "product": "[CH2]C(=O)OC + [NH]C(=O)OCS", "bond_dissociation_enthalpy_ev": 4.033}
{"substituent": "methylsulfonyl", "molecule": "COC(=O)CNC(=O)OCS(C)(=O)=O", "product": "[CH2]C(=O)OC + CS(=O)(=O)COC([NH])=O", "bond_dissociation_enthalpy_ev": 4.141}
{"substituent": "cyano", "molecule": "COC(=O)CNC(=O)OCC#N", "product": "[CH2]C(=O)OC + N#CCOC([NH])=O", "bond_dissociation_enthalpy_ev": 4.066}
{"substituent": "acetyl", "molecule": "COC(=O)CNC(=O)OCC(C)=O", "product": "[CH2]C(=O)OC + CC(=O)COC([NH])=O", "bond_dissociation_enthalpy_ev": 4.021}
{"substituent": "ethynyl", "molecule": "C#CCOC(=O)NCC(=O)OC", "product": "C#CCOC([NH])=O + [CH2]C(=O)OC", "bond_dissociation_enthalpy_ev": 4.015}
{"substituent": "formyl", "molecule": "COC(=O)CNC(=O)OCC=O", "product": "[CH2]C(=O)OC + [NH]C(=O)OCC=O", "bond_dissociation_enthalpy_ev": 4.010}
{"substituent": "acetoxy", "molecule": "COC(=O)CNC(=O)OCOC(C)=O", "product": "[CH2]C(=O)OC + CC(=O)OCOC([NH])=O", "bond_dissociation_enthalpy_ev": 4.053}
{"substituent": "phenyl", "molecule": "COC(=O)CNC(=O)OCc1ccccc1", "product": "[CH2]C(=O)OC + [NH]C(=O)OCc1ccccc1", "bond_dissociation_enthalpy_ev": 4.003}
{"substituent": "acetamido", "molecule": "COC(=O)CNC(=O)OCNC(C)=O", "product": "[CH2]C(=O)OC + CC(=O)NCOC([NH])=O", "bond_dissociation_enthalpy_ev": 3.977}
{"substituent": "methyl", "molecule": "CCOC(=O)NCC(=O)OC", "product": "CCOC([NH])=O + [CH2]C(=O)OC", "bond_dissociation_enthalpy_ev": 3.989}